**Acidities (calculated, gas phase, 298.15 K, ±2 kJ/mol)**

NC(=S)C[N+](=O)[O-]

{"ion_formed": "NC(=S)[CH-][N+](=O)[O-]", "atom": "C", "deprotonation_enthalpy_kj_per_mol": 1349}
{"ion_formed": "[NH-]C(=S)C[N+](=O)[O-]", "atom": "N", "deprotonation_enthalpy_kj_per_mol": 1399}

NC(=S)C[SiH3]

{"ion_formed": "[NH-]C(=S)C[SiH3]", "atom": "N", "deprotonation_enthalpy_kj_per_mol": 1427}

NC(=S)Cc1ccc(F)cc1

{"ion_formed": "[NH-]C(=S)Cc1ccc(F)cc1", "atom": "N", "deprotonation_enthalpy_kj_per_mol": 1423}

NC(=S)Cc1ccco1

{"ion_formed": "[NH-]C(=S)Cc1ccco1", "atom": "N", "deprotonation_enthalpy_kj_per_mol": 1433}

NC(=S)Cc1cccs1

{"ion_formed": "[NH-]C(=S)Cc1cccs1", "atom": "N", "deprotonation_enthalpy_kj_per_mol": 1431}

C#CCC(=S)OCC#CC

{"ion_formed": "[C-]#CCC(=S)OCC#CC", "atom": "C", "deprotonation_enthalpy_kj_per_mol": 1559}